Effects of one substituent (calculated, isolated molecules, 298.15 K, ±0.5 kcal/mol)

Bond dissociation enthalpy:

| substituent | molecule | product | bond dissociation enthalpy (kcal/mol) |
| --- | --- | --- | --- |
| phenyl | CN(C)COc1cccc(-c2ccccc2)c1 | CN(C)[CH]Oc1cccc(-c2ccccc2)c1 + [H] | 94.1 |
| methylthio | CSc1cccc(OCN(C)C)c1 | CSc1cccc(O[CH]N(C)C)c1 + [H] | 93.0 |
| benzyl | CN(C)COc1cccc(Cc2ccccc2)c1 | CN(C)[CH]Oc1cccc(Cc2ccccc2)c1 + [H] | 94.2 |
| vinyl | C=Cc1cccc(OCN(C)C)c1 | C=Cc1cccc(O[CH]N(C)C)c1 + [H] | 94.2 |
| isopropyl | CC(C)c1cccc(OCN(C)C)c1 | CC(C)c1cccc(O[CH]N(C)C)c1 + [H] | 93.9 |
| mercapto | CN(C)COc1cccc(S)c1 | CN(C)[CH]Oc1cccc(S)c1 + [H] | 94.1 |
| formyl | CN(C)COc1cccc(C=O)c1 | CN(C)[CH]Oc1cccc(C=O)c1 + [H] | 94.8 |
| cyclopropyl | CN(C)COc1cccc(C2CC2)c1 | CN(C)[CH]Oc1cccc(C2CC2)c1 + [H] | 94.1 |
| acetyl | CC(=O)c1cccc(OCN(C)C)c1 | CC(=O)c1cccc(O[CH]N(C)C)c1 + [H] | 94.5 |
| methoxycarbonyl | COC(=O)c1cccc(OCN(C)C)c1 | COC(=O)c1cccc(O[CH]N(C)C)c1 + [H] | 94.5 |
| dimethylamino | CN(C)COc1cccc(N(C)C)c1 | CN(C)[CH]Oc1cccc(N(C)C)c1 + [H] | 95.0 |
| trifluoromethyl | CN(C)COc1cccc(C(F)(F)F)c1 | CN(C)[CH]Oc1cccc(C(F)(F)F)c1 + [H] | 94.2 |

| substituent | molecule | product | bond dissociation enthalpy (kcal/mol) |
| --- | --- | --- | --- |
| phenyl | cyclobutylbenzene, c1ccc(C2CCC2)cc1 | [CH]1CCC1c1ccccc1 + [H] | 100.2 |
| methylsulfinyl | methylsulfinylcyclobutane, CS(=O)C1CCC1 | CS(=O)C1[CH]CC1 + [H] | 100.1 |
| cyclopropyl | cyclopropylcyclobutane, C1CC(C2CC2)C1 | [CH]1CCC1C1CC1 + [H] | 100.4 |
| methylsulfonyl | methylsulfonylcyclobutane, CS(=O)(=O)C1CCC1 | CS(=O)(=O)C1[CH]CC1 + [H] | 99.7 |
| 4-aminophenyl | (4-aminophenyl)cyclobutane, Nc1ccc(C2CCC2)cc1 | Nc1ccc(C2[CH]CC2)cc1 + [H] | 100.0 |
| methoxy | methoxycyclobutane, COC1CCC1 | COC1[CH]CC1 + [H] | 101.5 |
| 4-cyanophenyl | (4-cyanophenyl)cyclobutane, N#Cc1ccc(C2CCC2)cc1 | N#Cc1ccc(C2[CH]CC2)cc1 + [H] | 100.2 |
| H | cyclobutane, C1CCC1 | [CH]1CCC1 + [H] | 99.8 |
| acetamido | acetamidocyclobutane, CC(=O)NC1CCC1 | CC(=O)NC1[CH]CC1 + [H] | 100.7 |
| cyclobutyl | cyclobutylcyclobutane, C1CC(C2CCC2)C1 | [CH]1CCC1C1CCC1 + [H] | 100.2 |
| acetoxy | acetoxycyclobutane, CC(=O)OC1CCC1 | CC(=O)OC1[CH]CC1 + [H] | 101.4 |
| dimethylphosphino | dimethylphosphinocyclobutane, CP(C)C1CCC1 | CP(C)C1[CH]CC1 + [H] | 98.7 |

Proton affinity:

| substituent | molecule | product | proton affinity (kcal/mol) |
| --- | --- | --- | --- |
| acetoxy | CC(=O)OC(=O)CC(=O)CO | CC(=O)OC(=O)CC(=[OH+])CO | 198.3 |
| fluoromethyl | O=C(CO)CC(=O)CF | O=C(CF)CC(=[OH+])CO | 195.5 |
| methoxycarbonyl | COC(=O)C(=O)CC(=O)CO | COC(=O)C(=O)CC(=[OH+])CO | 201.4 |
| hydroxy | O=C(O)CC(=O)CO | O=C(O)CC(=[OH+])CO | 201.7 |
| oxiranyl | O=C(CO)CC(=O)C1CO1 | O=C(CC(=[OH+])CO)C1CO1 | 197.4 |
| H | O=CCC(=O)CO | O=CCC(=[OH+])CO | 198.6 |